**Calculated enthalpies of isomers of C9H13FO2 (gas phase, 298.15 K, machine-learned potential, ±0.01 eV)**

isomer: enthalpy above the lowest of these (eV)
- COC(=O)[C@H]1CCC=C[C@H]1CF: 0.040
- COC(=O)[C@H]1CCC=C[C@@H]1CF: 0.000